# Calculated reaction energies (isolated molecules, 298.15 K, from a machine-learned potential, ±0.7 kcal/mol)

reaction: reaction enthalpy (kcal/mol) | ΔG (kcal/mol)
O=C(O)c1cc(Cc2ccccc2Cl)n[nH]1 + Cl → O=C(O)c1cc(Cc2ccccc2)n[nH]1 + ClCl: 29.9 | 29.0
CC(Br)CC(=N)OC[Si](C)(C)C → C=CCC(=N)OC[Si](C)(C)C + Br: 19.3 | 7.9
CC1(Cl)CC([N+](=O)[O-])OC1=O + Cl → CC1CC([N+](=O)[O-])OC1=O + ClCl: 25.3 | 24.5
COC(O)(CC(C)C)c1c[nH]nn1 → CC(C)CC(=O)c1c[nH]nn1 + CO: 5.4 | -8.0
C#N + Cc1csc(CN)n1 → N#Cc1csc(CN)n1 + C: -4.8 | -4.2
OCCn1nncc1Cl + Cl → OCCn1ccnn1 + ClCl: 24.9 | 24.4
C[Si](C)(C)CC(=O)CC(O)CO + Cl → C[Si](C)(C)CC(=O)CC(O)CCl + O: -4.9 | -5.3